Geometry, calculated (isolated molecules, Å, at the energy minimum):

CS/C=C\C(=O)OCc1ccncc1, C10H11NO2S

25
CS/C=C\C(=O)OCc1ccncc1
S 0.27 -2.37 -2.59
O 0.92 -0.06 -1.11
H 2.14 0.32 1.16
H 0.15 3.28 0.13
C -0.27 2.22 2.55
H -1.00 2.99 2.34
C -0.40 -3.78 -3.50
H -2.30 0.19 -1.75
C -0.16 1.71 3.84
C 1.51 0.30 3.22
H 1.40 2.12 -0.39
H -1.12 -4.32 -2.90
H 0.44 -4.44 -3.71
H -0.85 -3.47 -4.44
C -0.21 0.37 -1.14
C -1.34 -0.29 -1.79
H 2.22 -0.47 3.52
N 0.72 0.76 4.19
C -1.19 -1.46 -2.42
H -2.06 -1.91 -2.88
C 1.48 0.74 1.91
C 0.57 1.73 1.56
O -0.58 1.54 -0.57
C 0.46 2.23 0.15
H -0.80 2.08 4.63

Rotational constants (GHz): 1.378, 0.267, 0.245

CSCOC(=O)/C=C/B(O)O, C5H9BO4S

20
CSCOC(=O)/C=C/B(O)O
S -3.26 1.02 -0.51
H 1.50 -1.76 -1.52
O -0.39 -0.16 -1.97
O -0.59 1.27 -0.24
B 2.98 -2.00 0.26
H 4.02 -1.94 1.88
H -4.32 1.04 1.60
H -2.56 1.13 1.79
H -1.59 1.83 -1.96
C 1.09 -0.34 -0.09
C -0.03 0.23 -0.89
H -3.49 2.58 1.32
H -1.76 2.89 -0.53
O 3.28 -1.48 1.47
H 3.44 -3.37 -1.06
C -3.41 1.50 1.22
C 1.79 -1.37 -0.55
H 1.30 0.12 0.86
C -1.72 1.86 -0.89
O 3.71 -3.05 -0.20

Rotational constants (GHz): 2.396, 0.323, 0.305